# Conformers of CCC/N=C(\Cc1ccc(OC)cc1)OC, calculated (isolated molecules, atoms numbered as in the SMILES, hydrogens last, ±0.1 kcal/mol)

| conformer | shape | ΔE (kcal/mol) |
| --- | --- | --- |
| 1 | C1-C2-C3-N4 64°; C2-C3-N4-C5 -159°; N4-C5-C6-C7 -80°; C5-C6-C7-C8 110°; C9-C10-O11-C12 0° | 0.00 |
| 2 | C1-C2-C3-N4 -63°; C2-C3-N4-C5 -177°; N4-C5-C6-C7 -82°; C5-C6-C7-C8 -60°; C9-C10-O11-C12 -180° | 0.03 |
| 3 | C1-C2-C3-N4 66°; C2-C3-N4-C5 -119°; N4-C5-C6-C7 -94°; C5-C6-C7-C8 -77°; C9-C10-O11-C12 180° | 0.13 |
| 4 | C1-C2-C3-N4 63°; C2-C3-N4-C5 172°; N4-C5-C6-C7 73°; C5-C6-C7-C8 -132°; C9-C10-O11-C12 -180° | 0.17 |
| 5 | C1-C2-C3-N4 -179°; C2-C3-N4-C5 -167°; N4-C5-C6-C7 -71°; C5-C6-C7-C8 -47°; C9-C10-O11-C12 -179° | 0.29 |